# Isomers of C12H13N7O (computed, isolated molecules, 298.15 K, from a machine-learned potential, ±4 kJ/mol)

isomer: ΔH relative to the lowest isomer listed (kJ/mol)
C(=N/OCC[C@H]1C[C@H]2c3nncnc3[C@@H]12)/n1cncn1: 260
Oc1c[nH]cc1/N=N/c1nnc2c(n1)[C@H]1CCNC[C@@H]21: 130
COc1nnc2c(ccn2CN(C)c2ccnnc2)n1: 0